# Conformers, computed (isolated molecules, atoms numbered as in the SMILES, hydrogens last, ±0.4 kJ/mol)

## CS[C@H](O)COC(F)(F)F

conformer	shape	relative energy (kJ/mol)
1	C1-S2-C3-O4 -66°; S2-C3-O4-H15 -60°; S2-C3-C5-O6 64°; C3-C5-O6-C7 -179°; C5-O6-C7-F8 -59°	0.0
2	C1-S2-C3-O4 65°; S2-C3-O4-H15 47°; S2-C3-C5-O6 -62°; C3-C5-O6-C7 172°; C5-O6-C7-F8 179°	3.3
3	C1-S2-C3-O4 59°; S2-C3-O4-H15 59°; S2-C3-C5-O6 -168°; C3-C5-O6-C7 -173°; C5-O6-C7-F8 -178°	3.8
4	C1-S2-C3-O4 -62°; S2-C3-O4-H15 -54°; S2-C3-C5-O6 -172°; C3-C5-O6-C7 -174°; C5-O6-C7-F8 -59°	5.0
5	C1-S2-C3-O4 -67°; S2-C3-O4-H15 -41°; S2-C3-C5-O6 -68°; C3-C5-O6-C7 178°; C5-O6-C7-F8 180°	5.2

## CS[C@H](O)CP(C)C

conformer	shape	relative energy (kJ/mol)
1	C1-S2-C3-O4 -59°; S2-C3-O4-H13 -70°; S2-C3-C5-P6 69°; C3-C5-P6-C7 -99°	0.0
2	C1-S2-C3-O4 64°; S2-C3-O4-H13 51°; S2-C3-C5-P6 -173°; C3-C5-P6-C7 -89°	3.5
3	C1-S2-C3-O4 -62°; S2-C3-O4-H13 -54°; S2-C3-C5-P6 -174°; C3-C5-P6-C7 -86°	3.6
4	C1-S2-C3-O4 -62°; S2-C3-O4-H13 -57°; S2-C3-C5-P6 -69°; C3-C5-P6-C7 -163°	4.1
5	C1-S2-C3-O4 63°; S2-C3-O4-H13 49°; S2-C3-C5-P6 -65°; C3-C5-P6-C7 96°	4.2

## CS[C@H](O)Cc1ccc(C)cc1

conformer	shape	relative energy (kJ/mol)
1	C1-S2-C3-O4 -64°; S2-C3-O4-H17 -62°; S2-C3-C5-C6 65°; C3-C5-C6-C7 85°	0.0
2	C1-S2-C3-O4 -64°; S2-C3-O4-H17 -62°; S2-C3-C5-C6 66°; C3-C5-C6-C7 -93°	0.1
3	C1-S2-C3-O4 -64°; S2-C3-O4-H17 -52°; S2-C3-C5-C6 -71°; C3-C5-C6-C7 -77°	4.3
4	C1-S2-C3-O4 62°; S2-C3-O4-H17 48°; S2-C3-C5-C6 -65°; C3-C5-C6-C7 -78°	4.8
5	C1-S2-C3-O4 65°; S2-C3-O4-H17 53°; S2-C3-C5-C6 -167°; C3-C5-C6-C7 98°	5.6